Calculated conformers (gas phase, atoms numbered as in the SMILES, hydrogens last, from a machine-learned potential, ±0.1 kcal/mol):

N#CCc1ncccc1CF:

| conformer | shape | energy above the lowest (kcal/mol) |
| --- | --- | --- |
| 1 | C2-C3-C4-N5 122°; C8-C9-C10-F11 17° | 0.00 |
| 2 | C2-C3-C4-N5 21°; C8-C9-C10-F11 120° | 1.50 |
| 3 | C2-C3-C4-N5 101°; C8-C9-C10-F11 -173° | 3.48 |

N#Cc1ccc(-c2cccnc2[C@@H]2CO2)cc1:

| conformer | shape | energy above the lowest (kcal/mol) |
| --- | --- | --- |
| 1 | C5-C6-C7-C8 130°; N11-C12-C13-C14 -13° | 0.00 |
| 2 | C5-C6-C7-C8 62°; N11-C12-C13-C14 -141° | 1.85 |
| 3 | C5-C6-C7-C8 -128°; N11-C12-C13-C14 -75° | 2.22 |
| 4 | C5-C6-C7-C8 131°; N11-C12-C13-C14 132° | 3.52 |

N#Cc1ccc(-c2cccnc2CCl)cc1:

| conformer | shape | energy above the lowest (kcal/mol) |
| --- | --- | --- |
| 1 | C5-C6-C7-C8 52°; N11-C12-C13-Cl14 83° | 0.00 |
| 2 | C5-C6-C7-C8 116°; N11-C12-C13-Cl14 106° | 0.82 |

N#Cc1ccc(-c2ncccc2C(=O)O)cc1:

| conformer | shape | energy above the lowest (kcal/mol) |
| --- | --- | --- |
| 1 | C5-C6-C7-N8 -135°; C11-C12-C13-O14 37°; C12-C13-O15-H23 179° | 0.00 |
| 2 | C5-C6-C7-N8 132°; C11-C12-C13-O14 148°; C12-C13-O15-H23 177° | 0.23 |
| 3 | C5-C6-C7-N8 40°; C11-C12-C13-O14 38°; C12-C13-O15-H23 -5° | 3.35 |
| 4 | C5-C6-C7-N8 -38°; C11-C12-C13-O14 125°; C12-C13-O15-H23 -6° | 5.50 |

N#Cc1ccc(-c2ncccc2C2CC2)cc1:

| conformer | shape | energy above the lowest (kcal/mol) |
| --- | --- | --- |
| 1 | C5-C6-C7-N8 42°; C11-C12-C13-C14 -10° | 0.00 |
| 2 | C5-C6-C7-N8 -139°; C11-C12-C13-C14 -50° | 0.12 |

N#Cc1ccc(-c2ncccc2CCl)cc1:

| conformer | shape | energy above the lowest (kcal/mol) |
| --- | --- | --- |
| 1 | C5-C6-C7-N8 43°; C11-C12-C13-Cl14 80° | 0.00 |
| 2 | C5-C6-C7-N8 44°; C11-C12-C13-Cl14 -36° | 1.53 |